Computed geometry and vibrations (gas phase, Å, at the energy minimum):

N#C[C@@H]1C[C@@H](S)CC[C@H]1C(F)(F)F, C8H10F3NS

23
C8H10F3NS
C 0.61 1.06 -0.85
C 0.35 -0.39 -1.30
C 0.12 0.43 1.54
H 0.52 0.45 2.55
C 1.63 -1.10 -1.38
F -2.39 -1.03 -1.83
H 1.33 1.52 -1.51
S 1.46 2.83 1.10
N 2.65 -1.66 -1.40
H 0.80 -1.58 1.23
H -0.52 -2.22 -0.61
C -0.57 -1.17 -0.34
H 0.20 3.27 1.00
F -2.82 -1.56 0.21
F -2.32 0.47 -0.30
C -2.03 -0.81 -0.56
H -0.08 -0.39 -2.30
H -0.32 1.62 -0.94
C -0.13 -1.01 1.12
C 1.10 1.12 0.59
H 2.07 0.63 0.66
H -0.86 -1.48 1.77
H -0.81 1.00 1.55

Harmonic vibrations (cm^-1): 48, 64, 94, 127, 176, 208, 212, 264, 268, 283, 294, 374, 404, 409, 424, 483, 538, 583, 602, 672, 704, 762, 823, 837, 861, 908, 920, 945, 976, 1018, 1057, 1090, 1109, 1147, 1163, 1184, 1223, 1224, 1256, 1293, 1302, 1328, 1334, 1338, 1359, 1386, 1394, 1396, 1437, 1490, 1498, 1506, 2290, 2690, 3037, 3049, 3058, 3070, 3073, 3082, 3105, 3111, 3122
Zero-point energy: 457 kJ/mol
Entropy at 298.15 K (vibrations below 60 cm^-1 counted as 60): 461.9 J/(mol K)
Rotational constants (GHz): 0.944, 0.520, 0.413

N#C[C@@H]1CC[C@@H](C2CC2)[C@@H](C2CC2)C1, C13H19N

33
C13H19N
C 3.30 -2.02 0.42
C -1.48 1.18 0.72
H -1.28 1.99 0.03
H -2.62 2.56 2.05
C 0.91 0.80 1.34
C -0.38 0.16 0.85
C 2.25 -1.01 0.24
C -0.16 -0.64 -0.44
C 2.03 -0.22 1.53
C -2.91 0.74 0.81
C 0.11 0.23 -1.64
H -1.08 -1.19 -0.65
H 0.72 1.32 2.28
H -3.10 -0.31 0.99
C 0.95 -1.68 -0.23
H -2.02 0.34 -2.22
C -0.07 -0.36 -3.01
H -0.99 1.66 -2.95
H 0.64 -2.40 0.53
H 0.62 -0.08 -3.79
C -2.30 1.53 1.93
H 2.60 -0.33 -0.54
C -1.03 0.67 -2.51
H 1.75 -0.92 2.32
H 0.93 0.94 -1.55
N 4.12 -2.82 0.59
H -2.08 1.01 2.85
H 1.23 1.56 0.62
H 2.95 0.26 1.84
H -3.64 1.22 0.18
H -0.70 -0.56 1.62
H 1.13 -2.23 -1.15
H -0.42 -1.39 -3.06

Harmonic vibrations (cm^-1): 59, 71, 89, 105, 131, 140, 176, 200, 257, 283, 295, 325, 362, 396, 439, 480, 508, 548, 589, 636, 754, 782, 802, 816, 834, 834, 869, 891, 898, 928, 938, 954, 974, 991, 1006, 1039, 1042, 1051, 1052, 1070, 1075, 1077, 1104, 1129, 1139, 1141, 1151, 1196, 1202, 1204, 1219, 1226, 1233, 1253, 1284, 1287, 1309, 1320, 1329, 1338, 1355, 1371, 1388, 1406, 1438, 1443, 1473, 1474, 1487, 1496, 1504, 1517, 1519, 2288, 2983, 3014, 3026, 3034, 3036, 3049, 3078, 3090, 3095, 3137, 3139, 3142, 3144, 3153, 3157, 3223, 3226, 3237, 3238
Zero-point energy: 773 kJ/mol
Entropy at 298.15 K (vibrations below 60 cm^-1 counted as 60): 479.9 J/(mol K)
Rotational constants (GHz): 1.008, 0.482, 0.362

N#C[C@@H]1CC[C@@H](C2CC2)[C@H](C2CC2)C1, C13H19N

33
C13H19N
H 2.15 1.33 -1.32
H -3.17 -1.67 1.82
H 2.26 -0.68 1.84
H -1.55 -2.50 1.73
C -2.25 -1.81 1.27
C 1.79 0.30 1.95
C -0.18 -0.44 0.53
H -0.07 -0.55 2.68
C -1.67 -0.63 0.53
H -2.01 1.00 -2.06
C 2.18 0.83 3.26
H 2.31 -0.30 -0.69
H -0.17 1.45 -0.48
C 2.27 1.22 0.83
H 0.14 1.94 -2.93
H 3.35 1.32 0.87
H -1.87 -0.40 -3.21
H 1.84 2.21 0.98
C -0.06 -0.05 -1.97
C -0.07 0.90 -3.14
H 0.29 0.55 -4.09
H -0.21 1.09 2.06
H -2.25 0.29 0.58
H -1.63 -2.42 -0.77
H -3.25 -1.59 -0.70
C 0.27 0.12 1.89
C -1.36 0.33 -2.61
N 2.48 1.26 4.29
H 0.29 -1.42 0.40
C -2.30 -1.76 -0.23
C 0.31 0.47 -0.61
H 0.29 -1.05 -2.18
C 1.83 0.67 -0.52

Harmonic vibrations (cm^-1): 55, 86, 91, 104, 120, 141, 175, 199, 248, 265, 311, 331, 378, 393, 453, 466, 484, 507, 555, 586, 767, 781, 799, 827, 831, 845, 866, 892, 901, 930, 938, 956, 982, 994, 1019, 1036, 1050, 1052, 1071, 1073, 1076, 1081, 1118, 1133, 1138, 1144, 1162, 1186, 1198, 1200, 1204, 1225, 1227, 1256, 1271, 1285, 1301, 1317, 1332, 1335, 1370, 1373, 1383, 1404, 1432, 1433, 1473, 1473, 1489, 1492, 1504, 1518, 1519, 2288, 2972, 2985, 3014, 3026, 3033, 3042, 3080, 3090, 3094, 3135, 3137, 3138, 3139, 3145, 3146, 3225, 3225, 3238, 3238
Zero-point energy: 772 kJ/mol
Entropy at 298.15 K (vibrations below 60 cm^-1 counted as 60): 480.6 J/(mol K)
Rotational constants (GHz): 1.005, 0.475, 0.340

N#C[C@@H]1CC[C@H](C2CC2)[C@@H](C2CC2)C1, C13H19N

33
C13H19N
H -2.88 0.06 -0.97
C -0.16 -0.48 -2.80
H 2.57 1.97 1.86
H 1.99 0.09 -2.73
H 2.24 1.58 -0.58
H 0.27 1.71 2.61
N 3.66 -0.93 1.39
H 0.83 2.30 0.19
C 0.05 0.59 -1.78
C 1.00 0.47 -2.94
H -3.15 -0.57 1.44
H 0.07 -1.50 -2.50
C -2.83 -1.34 0.75
H 0.57 -1.26 1.95
C 2.00 1.10 1.52
H -1.22 0.85 0.66
H -0.98 -0.38 -3.49
H -0.83 -0.51 2.69
C 2.94 -0.02 1.46
C 0.55 0.25 -0.40
C -0.58 -0.05 0.60
H -3.19 -2.33 0.99
C 1.43 1.39 0.12
C 0.87 0.80 2.50
C -1.46 -1.20 0.16
H 1.28 0.55 3.48
H 1.17 -0.65 -0.48
H -2.91 -1.70 -1.44
H -0.64 1.42 -1.82
H 0.96 1.21 -3.72
C -0.01 -0.33 1.99
H -0.92 -2.12 -0.02
C -2.67 -0.96 -0.69

Harmonic vibrations (cm^-1): 53, 73, 91, 98, 132, 152, 184, 186, 262, 280, 317, 329, 380, 402, 450, 466, 488, 500, 589, 679, 767, 778, 809, 811, 829, 832, 853, 883, 908, 918, 932, 954, 962, 991, 1001, 1020, 1049, 1052, 1065, 1072, 1077, 1092, 1106, 1133, 1136, 1140, 1164, 1188, 1198, 1203, 1205, 1224, 1227, 1235, 1254, 1284, 1305, 1316, 1333, 1358, 1372, 1377, 1380, 1402, 1433, 1434, 1472, 1473, 1485, 1494, 1500, 1518, 1518, 2285, 2971, 2995, 3025, 3029, 3037, 3066, 3082, 3090, 3094, 3133, 3138, 3138, 3139, 3145, 3146, 3224, 3225, 3237, 3239
Zero-point energy: 772 kJ/mol
Entropy at 298.15 K (vibrations below 60 cm^-1 counted as 60): 478.3 J/(mol K)
Rotational constants (GHz): 0.879, 0.577, 0.412